Molecules relaxed and distorted, computed positions (Å). Atoms in the order of the SMILES, hydrogens last

# CC(C)(C)c1cccnc1[C@@H]1CO1

Relaxed:
28
positions
C -1.058 1.398 1.158
C -0.316 0.061 1.290
C -1.305 -1.104 1.441
C 0.473 0.134 2.602
C 0.613 -0.184 0.095
C 1.962 -0.477 0.303
C 2.822 -0.696 -0.762
C 2.309 -0.612 -2.043
N 1.028 -0.343 -2.285
C 0.197 -0.137 -1.256
C -1.205 0.181 -1.668
C -1.537 0.466 -3.060
O -1.438 1.530 -2.108
H -1.657 1.563 2.054
H -1.718 1.450 0.299
H -0.344 2.218 1.072
H -0.767 -2.037 1.608
H -1.942 -1.239 0.571
H -1.951 -0.926 2.302
H 1.225 0.922 2.576
H -0.220 0.360 3.413
H 0.961 -0.810 2.842
H 2.355 -0.532 1.305
H 3.865 -0.923 -0.597
H 2.936 -0.769 -2.911
H -1.998 -0.197 -1.041
H -2.543 0.262 -3.406
H -0.745 0.437 -3.793

1827 meV higher:
28
positions
C -1.039 1.381 1.113
C -0.303 0.049 1.279
C -1.296 -1.080 1.475
C 0.500 0.181 2.679
C 0.620 -0.145 0.139
C 1.992 -0.466 0.325
C 2.870 -0.647 -0.751
C 2.283 -0.592 -2.129
N 0.986 -0.362 -2.262
C 0.203 -0.156 -1.275
C -1.282 0.185 -1.710
C -1.573 0.456 -3.044
O -1.469 1.455 -2.073
H -1.644 1.509 2.034
H -1.738 1.498 0.276
H -0.279 2.111 1.152
H -0.798 -1.987 1.601
H -1.996 -1.197 0.555
H -2.050 -0.890 2.247
H 1.197 0.903 2.585
H -0.225 0.321 3.420
H 0.906 -0.745 2.822
H 2.307 -0.531 1.287
H 3.884 -0.915 -0.588
H 2.902 -0.726 -2.927
H -1.985 -0.136 -1.038
H -2.633 0.279 -3.416
H -0.756 0.377 -3.740

# CC(=O)C/C=C(\C1CC1)[S@@](C)=O

Relaxed:
26
positions
C 1.346 -1.578 2.992
C 0.551 -0.345 2.655
O -0.445 -0.033 3.270
C 1.040 0.495 1.483
C 0.928 -0.270 0.198
C 0.041 -0.017 -0.766
C -0.998 1.040 -0.806
C -2.447 0.653 -0.995
C -1.984 1.200 0.321
S 0.075 -1.137 -2.168
C 0.544 0.098 -3.390
O 1.246 -2.032 -2.005
H 2.388 -1.314 3.175
H 0.924 -2.061 3.866
H 1.333 -2.269 2.148
H 0.457 1.411 1.459
H 2.090 0.743 1.656
H 1.605 -1.101 0.031
H -0.695 1.955 -1.301
H -2.671 -0.402 -1.045
H -3.056 1.280 -1.628
H -1.902 0.521 1.156
H -2.275 2.207 0.581
H 1.500 0.524 -3.092
H 0.638 -0.425 -4.339
H -0.231 0.859 -3.456

548 meV higher:
26
positions
C 1.357 -1.530 3.016
C 0.552 -0.334 2.688
O -0.434 -0.034 3.257
C 1.047 0.476 1.479
C 0.922 -0.251 0.205
C 0.048 0.012 -0.777
C -0.994 1.043 -0.790
C -2.454 0.647 -1.024
C -2.008 1.226 0.274
S 0.080 -1.163 -2.135
C 0.524 0.097 -3.394
O 1.227 -2.014 -2.022
H 2.404 -1.317 3.160
H 0.941 -2.009 3.841
H 1.342 -2.278 2.114
H 0.418 1.399 1.442
H 2.113 0.739 1.612
H 1.587 -1.116 0.045
H -0.692 1.989 -1.301
H -2.673 -0.378 -1.034
H -3.046 1.278 -1.656
H -1.890 0.504 1.156
H -2.278 2.233 0.593
H 1.502 0.523 -3.100
H 0.624 -0.453 -4.358
H -0.196 0.846 -3.491